**Computed acidities (gas phase, 298.15 K, ±2 kJ/mol)**

**CS(=O)(=O)CC=Cc1cccc(CO)c1**

ion formed: atom | deprotonation enthalpy (kJ/mol)
CS(=O)(=O)[CH-]C=Cc1cccc(CO)c1: C | 1436.0
[CH2-]S(=O)(=O)CC=Cc1cccc(CO)c1: C | 1498.1
CS(=O)(=O)CC=Cc1cccc(C[O-])c1: O | 1513.6

**CN(C)C1CC(S)CO1**

CN(C)C1CC([S-])CO1: S | 1449.9

**C#CCCC(O)(O)Br**

[C-]#CCCC(O)(O)Br: C | 1506.4